**Calculated acidities (isolated molecules, 298.15 K, ±0.5 kcal/mol)**

**CN(CO)C(=O)CBr**

ion formed: atom, deprotonation enthalpy (kcal/mol)
CN(C[O-])C(=O)CBr: O, 354.3
CN(CO)C(=O)[CH-]Br: C, 357.8

**CN(CO)C(=O)CC#N**

CN(CO)C(=O)[CH-]C#N: C, 339.9
CN(C[O-])C(=O)CC#N: O, 349.6

**CN(CO)C(=O)CCN**

CN(C[O-])C(=O)CCN: O, 359.2
CN(CO)C(=O)[CH-]CN: C, 363.3
CN(CO)C(=O)CC[NH-]: N, 385.9

**CN(CO)C(=O)CCl**

CN(C[O-])C(=O)CCl: O, 354.8
CN(CO)C(=O)[CH-]Cl: C, 357.4

**CN(CO)C(=O)CN**

CN(C[O-])C(=O)CN: O, 358.4
CN(CO)C(=O)[CH-]N: C, 365.9

**CN(CO)C(=O)CO**

CN(C[O-])C(=O)CO: O, 349.9
CN(CO)C(=O)C[O-]: O, 351.1
CN(CO)C(=O)[CH-]O: C, 365.6

**CN(CO)C(=O)CS**

CN(CO)C(=O)C[S-]: S, 334.3
CN(CO)C(=O)[CH-]S: C, 357.7

**CN(CS)C(=O)CC#N**

CN(C[S-])C(=O)CC#N: S, 333.1
CN(CS)C(=O)[CH-]C#N: C, 339.6

**CN(CS)C(=O)CCN**

CN(C[S-])C(=O)CCN: S, 341.1
CN(CS)C(=O)[CH-]CN: C, 363.5
CN(CS)C(=O)CC[NH-]: N, 383.4

**CN(CS)C(=O)CF**

CN(C[S-])C(=O)CF: S, 339.1
CN(CS)C(=O)[CH-]F: C, 366.3

**COCN(C)C(=O)CN**

COCN(C)C(=O)[CH-]N: C, 368.7
COCN(C)C(=O)C[NH-]: N, 382.4

**COCN(C)C(=O)CO**

COCN(C)C(=O)C[O-]: O, 363.9
COCN(C)C(=O)[CH-]O: C, 369.6